Calculated geometry (isolated molecules, Å, at the energy minimum):

Cc1ccc(C(=O)C(=O)C(F)F)cc1, C10H8F2O2

Rotational constants (GHz): 1.775, 0.329, 0.304

22
C10H8F2O2
C -0.115 -0.268 -1.867
O -0.044 0.233 2.892
H 0.357 -0.656 -2.760
H -2.766 1.593 -0.894
C 0.413 -0.248 1.871
C 1.623 -1.161 2.076
H 1.342 -1.133 -0.559
H -1.159 0.706 -4.117
O 1.757 -2.228 1.539
F 3.065 0.557 2.698
C -1.901 0.748 -3.323
C 2.608 -0.647 3.134
C -1.317 0.738 0.425
F 3.649 -1.486 3.227
H 2.152 -0.515 4.112
C -1.278 0.492 -1.982
H -2.662 -0.003 -3.537
H -1.766 1.129 1.327
C -0.154 -0.032 0.530
C 0.447 -0.534 -0.625
C -1.869 0.993 -0.817
H -2.383 1.724 -3.350

O=C(/C=C/[C@H](O)Cc1ccccc1)[C@H]1CO1, C13H14O3

Rotational constants (GHz): 0.785, 0.311, 0.280

30
C13H14O3
C -0.440 -1.001 1.299
H -0.048 -0.831 2.298
O 2.123 -2.707 -1.568
H -1.364 3.411 -2.641
H 0.794 -4.150 -0.761
H -1.774 -0.205 -0.897
C 0.445 3.270 -1.495
H -2.720 2.163 -0.997
O -2.259 -0.775 -0.291
H 1.040 3.818 -2.211
C 0.338 -1.632 0.418
C -1.094 1.845 0.365
C 1.025 2.794 -0.322
C -1.667 2.332 -0.811
H 2.455 -4.779 -1.249
H 0.722 1.717 1.505
H -2.513 -1.000 1.681
C 0.262 2.087 0.598
C 1.845 -3.945 -0.929
C -1.911 1.024 1.323
C -1.816 -0.484 1.016
H -2.962 1.307 1.255
C -0.903 3.040 -1.737
H 3.549 -2.897 0.008
C 2.487 -2.848 -0.194
H 0.003 -1.832 -0.590
C 1.699 -2.064 0.808
H -1.583 1.195 2.349
O 2.194 -1.829 1.894
H 2.073 2.973 -0.125

O=C(/C=C\[C@H](O)Cc1ccccc1)[C@H]1CO1, C13H14O3

Rotational constants (GHz): 1.378, 0.228, 0.207

30
C13H14O3
C -1.585 -1.094 -0.894
C 0.741 -0.217 -1.079
H 0.816 -0.635 -2.084
H -2.049 -1.244 -1.862
C 3.099 3.359 -0.678
H -1.277 -2.876 3.383
O -2.601 -3.907 2.066
H -0.655 1.796 -1.793
C 2.018 1.721 -2.077
C 1.599 1.011 -0.953
C 2.765 2.889 -1.942
H 3.087 3.427 -2.823
O -0.368 -1.125 1.762
H 2.942 3.017 1.437
C 1.937 1.494 0.314
H -3.955 -2.284 1.895
H -3.781 -3.005 3.582
C 2.683 2.657 0.451
H 1.611 0.946 1.190
H 3.679 4.265 -0.571
H 1.764 1.353 -3.063
C -3.346 -2.825 2.609
H 1.054 -0.972 -0.360
H -2.453 -2.841 -0.119
C -0.731 0.127 -0.807
H -0.801 0.565 0.191
C -1.813 -1.992 0.076
C -1.265 -1.886 1.440
C -1.883 -2.751 2.495
O -1.234 1.028 -1.785

O=C(/C=C\[C@H](O)Cc1ccccc1)[C@@H]1CO1, C13H14O3

Rotational constants (GHz): 1.335, 0.230, 0.208

30
C13H14O3
C -1.351 3.980 -1.333
O -0.351 -1.618 1.346
H -3.234 4.627 -0.531
H 1.812 -1.485 -2.011
H 2.111 -3.101 -0.274
H -1.632 1.005 1.114
O 1.481 -4.699 1.474
H 1.541 1.222 -0.817
O -0.012 -0.028 -2.567
C -2.456 3.877 -0.498
H 0.799 0.539 0.641
H -0.636 0.701 -2.620
C 0.608 0.860 -0.382
C -1.555 1.842 0.430
H 0.517 3.101 -1.930
C 0.142 -0.359 -1.193
H -1.265 4.811 -2.020
C -2.555 2.805 0.385
C 1.341 -2.349 -0.167
H -3.412 2.722 1.040
H -0.070 -3.806 2.634
H 2.270 -4.299 3.404
C -0.348 3.015 -1.285
C 0.758 -3.577 1.976
C 0.507 -2.430 1.045
H 2.945 -3.270 2.035
C 1.160 -1.450 -1.146
H -0.803 -0.710 -0.774
C -0.437 1.939 -0.403
C 2.127 -3.863 2.425

CS(=O)(=O)c1ncc(N)cn1, C5H7N3O2S

Rotational constants (GHz): 2.631, 0.594, 0.537

18
C5H7N3O2S
O 1.906 2.511 0.255
N -0.358 -3.363 -0.914
H -1.393 2.418 1.439
H 0.943 -1.603 -2.484
H 0.272 -3.791 -1.571
H -0.197 3.721 1.710
C -0.123 -2.026 -0.649
H -0.526 -3.943 -0.110
O -0.165 3.022 -1.013
C -0.591 -1.403 0.506
C -0.341 2.654 1.553
H -1.119 -1.966 1.266
N 0.724 0.097 -1.346
H 0.108 2.078 2.355
C 0.545 -1.199 -1.560
C 0.227 0.569 -0.210
S 0.503 2.322 0.041
N -0.417 -0.100 0.733

OCCc1nncs1, C4H6N2OS

Rotational constants (GHz): 3.940, 1.206, 0.958

14
C4H6N2OS
H -0.242 -1.652 1.217
S 1.626 -1.346 -1.090
C -0.655 -0.898 0.545
N 0.575 0.910 -0.592
O -2.023 1.122 0.544
C 2.266 0.101 -1.758
H -0.589 0.704 1.979
H -1.350 1.570 0.019
C 0.436 -0.357 -0.325
H -2.073 -0.253 2.012
H -1.399 -1.391 -0.083
N 1.633 1.180 -1.419
H 3.129 0.110 -2.404
C -1.333 0.201 1.356